Computed reaction thermochemistry (isolated molecules, 298.15 K, ±0.8 kcal/mol)

{"reaction": "CC + CN(C)C1CCCC1OC=O → CC(=O)OC1CCCC1N(C)C + C", "type": "reverse of the exchange of groups with methane", "reaction_enthalpy_kcal_per_mol": -9.9, "gibbs_energy_of_reaction_kcal_per_mol": -9.7}
{"reaction": "CC(=O)OC1(Cl)CCCC1N(C)C + Cl → CC(=O)OC1CCCC1N(C)C + ClCl", "type": "reverse of the chlorination of a saturated carbon", "reaction_enthalpy_kcal_per_mol": 27.2, "gibbs_energy_of_reaction_kcal_per_mol": 26.2}
{"reaction": "CC(=O)OC1C(Cl)CCC1N(C)C + Cl → CC(=O)OC1CCCC1N(C)C + ClCl", "type": "reverse of the chlorination of a saturated carbon", "reaction_enthalpy_kcal_per_mol": 29.5, "gibbs_energy_of_reaction_kcal_per_mol": 28.7}
{"reaction": "CC(=O)O + CN(C)C1CCCC1O → CC(=O)OC1CCCC1N(C)C + O", "type": "reverse of the hydrolysis of the C(=O)-O bond", "reaction_enthalpy_kcal_per_mol": -1.7, "gibbs_energy_of_reaction_kcal_per_mol": -0.3}
{"reaction": "[N-]=[N+]=NC1CCCC1OC(=O)CCl + Cl → CC(=O)OC1CCCC1N=[N+]=[N-] + ClCl", "type": "reverse of the chlorination of a saturated carbon", "reaction_enthalpy_kcal_per_mol": 22.9, "gibbs_energy_of_reaction_kcal_per_mol": 22.0}
{"reaction": "CC(=O)O + [N-]=[N+]=NC1CCCC1O → CC(=O)OC1CCCC1N=[N+]=[N-] + O", "type": "reverse of the hydrolysis of the C(=O)-O bond", "reaction_enthalpy_kcal_per_mol": -3.4, "gibbs_energy_of_reaction_kcal_per_mol": -1.4}
{"reaction": "CC(=O)OC1CCCC1N + N#N → CC(=O)OC1CCCC1N=[N+]=[N-] + [H][H]", "type": "reverse of the reduction of the azide with hydrogen", "reaction_enthalpy_kcal_per_mol": 77.1, "gibbs_energy_of_reaction_kcal_per_mol": 78.8}
{"reaction": "CC(=O)OC1CCCC1n1ccnn1 → CC(=O)OC1CCCC1N=[N+]=[N-] + C#C", "type": "reverse of the addition of acetylene to the azide", "reaction_enthalpy_kcal_per_mol": 66.3, "gibbs_energy_of_reaction_kcal_per_mol": 53.3}
{"reaction": "CC + [N-]=[N+]=NC1CCCC1OC=O → CC(=O)OC1CCCC1N=[N+]=[N-] + C", "type": "reverse of the exchange of groups with methane", "reaction_enthalpy_kcal_per_mol": -10.9, "gibbs_energy_of_reaction_kcal_per_mol": -10.3}
{"reaction": "CC(=O)OC1CCC(Cl)C1N=[N+]=[N-] + Cl → CC(=O)OC1CCCC1N=[N+]=[N-] + ClCl", "type": "reverse of the chlorination of a saturated carbon", "reaction_enthalpy_kcal_per_mol": 29.6, "gibbs_energy_of_reaction_kcal_per_mol": 28.8}
{"reaction": "CC(=O)OC1CC(Cl)CC1OC(C)=O + Cl → CC(=O)OC1CCCC1OC(C)=O + ClCl", "type": "reverse of the chlorination of a saturated carbon", "reaction_enthalpy_kcal_per_mol": 30.0, "gibbs_energy_of_reaction_kcal_per_mol": 28.8}
{"reaction": "CC(=O)OC1CCCC1(Cl)OC(C)=O + Cl → CC(=O)OC1CCCC1OC(C)=O + ClCl", "type": "reverse of the chlorination of a saturated carbon", "reaction_enthalpy_kcal_per_mol": 28.9, "gibbs_energy_of_reaction_kcal_per_mol": 28.2}
{"reaction": "CC + CC(=O)OC1CCCC1OC=O → CC(=O)OC1CCCC1OC(C)=O + C", "type": "reverse of the exchange of groups with methane", "reaction_enthalpy_kcal_per_mol": -10.1, "gibbs_energy_of_reaction_kcal_per_mol": -9.8}
{"reaction": "CC(=O)O + CC(=O)OC1CCCC1O → CC(=O)OC1CCCC1OC(C)=O + O", "type": "reverse of the hydrolysis of the C(=O)-O bond", "reaction_enthalpy_kcal_per_mol": -1.5, "gibbs_energy_of_reaction_kcal_per_mol": -0.2}
{"reaction": "CC(=O)O + CP(C)(=O)C1CCCC1O → CC(=O)OC1CCCC1P(C)(C)=O + O", "type": "reverse of the hydrolysis of the C(=O)-O bond", "reaction_enthalpy_kcal_per_mol": -2.0, "gibbs_energy_of_reaction_kcal_per_mol": 0.2}
{"reaction": "CP(C)(=O)C1CCCC1OC(=O)CCl + Cl → CC(=O)OC1CCCC1P(C)(C)=O + ClCl", "type": "reverse of the chlorination of a saturated carbon", "reaction_enthalpy_kcal_per_mol": 24.0, "gibbs_energy_of_reaction_kcal_per_mol": 23.1}
{"reaction": "CC(=O)OC1CCCC1P(C)(=O)CCl + Cl → CC(=O)OC1CCCC1P(C)(C)=O + ClCl", "type": "reverse of the chlorination of a saturated carbon", "reaction_enthalpy_kcal_per_mol": 24.4, "gibbs_energy_of_reaction_kcal_per_mol": 24.4}
{"reaction": "CC + CP(C)(=O)C1CCCC1OC=O → CC(=O)OC1CCCC1P(C)(C)=O + C", "type": "reverse of the exchange of groups with methane", "reaction_enthalpy_kcal_per_mol": -10.8, "gibbs_energy_of_reaction_kcal_per_mol": -9.6}
{"reaction": "CC + CS(=O)(=O)C1CCCC1OC=O → CC(=O)OC1CCCC1S(C)(=O)=O + C", "type": "reverse of the exchange of groups with methane", "reaction_enthalpy_kcal_per_mol": -10.4, "gibbs_energy_of_reaction_kcal_per_mol": -10.2}
{"reaction": "CC(=O)OC1C(Cl)CCC1S(C)(=O)=O + Cl → CC(=O)OC1CCCC1S(C)(=O)=O + ClCl", "type": "reverse of the chlorination of a saturated carbon", "reaction_enthalpy_kcal_per_mol": 28.5, "gibbs_energy_of_reaction_kcal_per_mol": 28.0}
{"reaction": "CC(=O)OC1CCCC1(Cl)S(C)(=O)=O + Cl → CC(=O)OC1CCCC1S(C)(=O)=O + ClCl", "type": "reverse of the chlorination of a saturated carbon", "reaction_enthalpy_kcal_per_mol": 24.5, "gibbs_energy_of_reaction_kcal_per_mol": 24.0}
{"reaction": "CC(=O)O + CS(=O)(=O)C1CCCC1O → CC(=O)OC1CCCC1S(C)(=O)=O + O", "type": "reverse of the hydrolysis of the C(=O)-O bond", "reaction_enthalpy_kcal_per_mol": -3.6, "gibbs_energy_of_reaction_kcal_per_mol": -1.9}
{"reaction": "CC(C)(C)C1C=CCC1 + Br → CC(C)(C)C1CCCC1Br", "type": "reverse of the loss of hydrogen bromide", "reaction_enthalpy_kcal_per_mol": -15.9, "gibbs_energy_of_reaction_kcal_per_mol": -5.0}
{"reaction": "CC(C)(C)C1CCCC1N + Br → CC(C)(C)C1CCCC1Br + N", "type": "reverse of the exchange of bromine for amino", "reaction_enthalpy_kcal_per_mol": -5.6, "gibbs_energy_of_reaction_kcal_per_mol": -6.1}
{"reaction": "CC(C)(C)C1CCCC1Cl + Br → CC(C)(C)C1CCCC1Br + Cl", "type": "reverse of the exchange of bromine for chlorine", "reaction_enthalpy_kcal_per_mol": -1.9, "gibbs_energy_of_reaction_kcal_per_mol": -1.8}
{"reaction": "CC(C)(C)C1CC(Cl)CC1Br + Cl → CC(C)(C)C1CCCC1Br + ClCl", "type": "reverse of the chlorination of a saturated carbon", "reaction_enthalpy_kcal_per_mol": 30.9, "gibbs_energy_of_reaction_kcal_per_mol": 30.4}
{"reaction": "CC(C)C + CC1CCCC1Br → CC(C)(C)C1CCCC1Br + C", "type": "reverse of the exchange of groups with methane", "reaction_enthalpy_kcal_per_mol": -3.3, "gibbs_energy_of_reaction_kcal_per_mol": -0.9}
{"reaction": "CC(C)(C)C1=CCCC1 + Br → CC(C)(C)C1CCCC1Br", "type": "reverse of the loss of hydrogen bromide", "reaction_enthalpy_kcal_per_mol": -13.9, "gibbs_energy_of_reaction_kcal_per_mol": -2.6}
{"reaction": "CC(C)(C)C1C(Cl)CCC1Br + Cl → CC(C)(C)C1CCCC1Br + ClCl", "type": "reverse of the chlorination of a saturated carbon", "reaction_enthalpy_kcal_per_mol": 30.2, "gibbs_energy_of_reaction_kcal_per_mol": 29.3}
{"reaction": "CC(C)(CCl)C1CCCC1C(=O)O + Cl → CC(C)(C)C1CCCC1C(=O)O + ClCl", "type": "reverse of the chlorination of a saturated carbon", "reaction_enthalpy_kcal_per_mol": 28.5, "gibbs_energy_of_reaction_kcal_per_mol": 27.5}
{"reaction": "CNC(=O)C1CCCC1C(C)(C)C + O → CC(C)(C)C1CCCC1C(=O)O + CN", "type": "reverse of the condensation of the acid with methylamine", "reaction_enthalpy_kcal_per_mol": 6.5, "gibbs_energy_of_reaction_kcal_per_mol": 6.2}
{"reaction": "COC(=O)C1CCCC1C(C)(C)C + O → CC(C)(C)C1CCCC1C(=O)O + CO", "type": "reverse of the esterification with methanol", "reaction_enthalpy_kcal_per_mol": 5.0, "gibbs_energy_of_reaction_kcal_per_mol": 3.9}
{"reaction": "CC1CCCC1C(C)(C)C + O=CO → CC(C)(C)C1CCCC1C(=O)O + C", "type": "reverse of the exchange of groups with methane", "reaction_enthalpy_kcal_per_mol": -10.5, "gibbs_energy_of_reaction_kcal_per_mol": -8.6}
{"reaction": "CC + CC(C)C1CCCC1C(=O)O → CC(C)(C)C1CCCC1C(=O)O + C", "type": "reverse of the exchange of groups with methane", "reaction_enthalpy_kcal_per_mol": -4.0, "gibbs_energy_of_reaction_kcal_per_mol": -2.4}
{"reaction": "CC(C)(C)C1CCCC1 + O=C=O → CC(C)(C)C1CCCC1C(=O)O", "type": "reverse of the loss of carbon dioxide", "reaction_enthalpy_kcal_per_mol": 4.1, "gibbs_energy_of_reaction_kcal_per_mol": 15.3}
{"reaction": "CC(C)(C)C1C(Cl)CCC1C(=O)O + Cl → CC(C)(C)C1CCCC1C(=O)O + ClCl", "type": "reverse of the chlorination of a saturated carbon", "reaction_enthalpy_kcal_per_mol": 30.4, "gibbs_energy_of_reaction_kcal_per_mol": 29.6}
{"reaction": "CC(C)(C)C1CCCC1C(=O)O + CS(C)=O → CC(C)(C)C1CCCC1C(=O)OO + CSC", "type": "reverse of the oxidation of dimethyl sulfide by the hydroperoxide", "reaction_enthalpy_kcal_per_mol": 46.7, "gibbs_energy_of_reaction_kcal_per_mol": 46.8}
{"reaction": "CC1CCCC1C(C)(C)C + O=COO → CC(C)(C)C1CCCC1C(=O)OO + C", "type": "reverse of the exchange of groups with methane", "reaction_enthalpy_kcal_per_mol": -12.5, "gibbs_energy_of_reaction_kcal_per_mol": -10.3}
{"reaction": "CC(C)(C)C1CCCC1(Cl)C(=O)OO + Cl → CC(C)(C)C1CCCC1C(=O)OO + ClCl", "type": "reverse of the chlorination of a saturated carbon", "reaction_enthalpy_kcal_per_mol": 23.7, "gibbs_energy_of_reaction_kcal_per_mol": 22.8}
{"reaction": "CC(C)(C)C1C(Cl)CCC1C(=O)OO + Cl → CC(C)(C)C1CCCC1C(=O)OO + ClCl", "type": "reverse of the chlorination of a saturated carbon", "reaction_enthalpy_kcal_per_mol": 30.8, "gibbs_energy_of_reaction_kcal_per_mol": 30.1}
{"reaction": "CC(C)(C)C1CCCC1C(=O)O + O → CC(C)(C)C1CCCC1C(=O)OO + [H][H]", "type": "reverse of the reduction of the hydroperoxide with hydrogen", "reaction_enthalpy_kcal_per_mol": 77.2, "gibbs_energy_of_reaction_kcal_per_mol": 79.9}
{"reaction": "CC1CCCC1C(C)(C)C + FC(F)F → CC(C)(C)C1CCCC1C(F)(F)F + C", "type": "reverse of the exchange of groups with methane", "reaction_enthalpy_kcal_per_mol": -10.7, "gibbs_energy_of_reaction_kcal_per_mol": -8.6}
{"reaction": "CC(C)(C)C1CC(Cl)CC1C(F)(F)F + Cl → CC(C)(C)C1CCCC1C(F)(F)F + ClCl", "type": "reverse of the chlorination of a saturated carbon", "reaction_enthalpy_kcal_per_mol": 31.1, "gibbs_energy_of_reaction_kcal_per_mol": 30.6}
{"reaction": "CC(C)C + CC1CCCC1C(F)(F)F → CC(C)(C)C1CCCC1C(F)(F)F + C", "type": "reverse of the exchange of groups with methane", "reaction_enthalpy_kcal_per_mol": -4.1, "gibbs_energy_of_reaction_kcal_per_mol": -1.0}
{"reaction": "CC(C)(CCl)C1CCCC1C(F)(F)F + Cl → CC(C)(C)C1CCCC1C(F)(F)F + ClCl", "type": "reverse of the chlorination of a saturated carbon", "reaction_enthalpy_kcal_per_mol": 28.7, "gibbs_energy_of_reaction_kcal_per_mol": 28.0}
{"reaction": "CC1CCCC1C(C)(C)C + NC=O → CC(C)(C)C1CCCC1C(N)=O + C", "type": "reverse of the exchange of groups with methane", "reaction_enthalpy_kcal_per_mol": -9.6, "gibbs_energy_of_reaction_kcal_per_mol": -8.1}
{"reaction": "CC(C)(C)C1CC(Cl)CC1C(N)=O + Cl → CC(C)(C)C1CCCC1C(N)=O + ClCl", "type": "reverse of the chlorination of a saturated carbon", "reaction_enthalpy_kcal_per_mol": 32.3, "gibbs_energy_of_reaction_kcal_per_mol": 31.1}
{"reaction": "CC + CC(C)C1CCCC1C(N)=O → CC(C)(C)C1CCCC1C(N)=O + C", "type": "reverse of the exchange of groups with methane", "reaction_enthalpy_kcal_per_mol": -4.0, "gibbs_energy_of_reaction_kcal_per_mol": -2.8}
{"reaction": "CC(C)(C)C1CCCC1C(=O)O + N → CC(C)(C)C1CCCC1C(N)=O + O", "type": "reverse of the hydrolysis of the C(=O)-N bond", "reaction_enthalpy_kcal_per_mol": -0.7, "gibbs_energy_of_reaction_kcal_per_mol": -1.7}
{"reaction": "CC(C)(C)C1CCCC1(Cl)C(N)=O + Cl → CC(C)(C)C1CCCC1C(N)=O + ClCl", "type": "reverse of the chlorination of a saturated carbon", "reaction_enthalpy_kcal_per_mol": 29.0, "gibbs_energy_of_reaction_kcal_per_mol": 27.2}
{"reaction": "CCCC1CCCC1C(C)(C)C → CC(C)(C)C1CCCC1C1CC1 + [H][H]", "type": "reverse of the opening of the three-membered ring with hydrogen", "reaction_enthalpy_kcal_per_mol": 35.8, "gibbs_energy_of_reaction_kcal_per_mol": 27.9}
{"reaction": "CC(C)C1CCCC1C(C)(C)C → CC(C)(C)C1CCCC1C1CC1 + [H][H]", "type": "reverse of the opening of the three-membered ring with hydrogen", "reaction_enthalpy_kcal_per_mol": 36.3, "gibbs_energy_of_reaction_kcal_per_mol": 27.9}
{"reaction": "CC(C)(CCl)C1CCCC1C1CC1 + Cl → CC(C)(C)C1CCCC1C1CC1 + ClCl", "type": "reverse of the chlorination of a saturated carbon", "reaction_enthalpy_kcal_per_mol": 28.6, "gibbs_energy_of_reaction_kcal_per_mol": 28.1}
{"reaction": "CC + CC(C)C1CCCC1C1CC1 → CC(C)(C)C1CCCC1C1CC1 + C", "type": "reverse of the exchange of groups with methane", "reaction_enthalpy_kcal_per_mol": -4.3, "gibbs_energy_of_reaction_kcal_per_mol": -2.8}
{"reaction": "CC(C)(C)C1(Cl)CCCC1C1CC1 + Cl → CC(C)(C)C1CCCC1C1CC1 + ClCl", "type": "reverse of the chlorination of a saturated carbon", "reaction_enthalpy_kcal_per_mol": 31.3, "gibbs_energy_of_reaction_kcal_per_mol": 30.0}
{"reaction": "CC(C)C + CC1CCCC1C1CC1 → CC(C)(C)C1CCCC1C1CC1 + C", "type": "reverse of the exchange of groups with methane", "reaction_enthalpy_kcal_per_mol": -2.9, "gibbs_energy_of_reaction_kcal_per_mol": 0.0}
{"reaction": "CC1CCCC1C(C)(C)C + CN → CC(C)(C)C1CCCC1CN + C", "type": "reverse of the exchange of groups with methane", "reaction_enthalpy_kcal_per_mol": -5.1, "gibbs_energy_of_reaction_kcal_per_mol": -3.1}
{"reaction": "CC(C)(C)C1CCCC1(Cl)CN + Cl → CC(C)(C)C1CCCC1CN + ClCl", "type": "reverse of the chlorination of a saturated carbon", "reaction_enthalpy_kcal_per_mol": 29.1, "gibbs_energy_of_reaction_kcal_per_mol": 27.7}
{"reaction": "CC(C)C + CC1CCCC1CN → CC(C)(C)C1CCCC1CN + C", "type": "reverse of the exchange of groups with methane", "reaction_enthalpy_kcal_per_mol": -3.7, "gibbs_energy_of_reaction_kcal_per_mol": -0.8}
{"reaction": "CC(C)(C)C1CC(Cl)CC1CN + Cl → CC(C)(C)C1CCCC1CN + ClCl", "type": "reverse of the chlorination of a saturated carbon", "reaction_enthalpy_kcal_per_mol": 31.5, "gibbs_energy_of_reaction_kcal_per_mol": 31.1}